**Enthalpies of isomers (computed, gas phase, 298.15 K)**

C10H13ClO (±0.9 kJ/mol)

| isomer | ΔH relative to the lowest isomer listed (kJ/mol) |
| --- | --- |
| C=C[C@H](C#CC)OC/C=C/CCl | 0 |
| C=C[C@H](C#CC)OC/C=C\CCl | 2 |

C4H7NSi (±1.2 kJ/mol)

| isomer | ΔH relative to the lowest isomer listed (kJ/mol) |
| --- | --- |
| [SiH3]n1cccc1 | 0 |
| [SiH3]c1ccc[nH]1 | 40 |
| C/C([SiH3])=C\C#N | 90 |
| N#CC/C=C/[SiH3] | 102 |
| N#C[C@H]1C[C@@H]1[SiH3] | 126 |
| C#CC(=N)C[SiH3] | 223 |

C13H17N5O4S2 (±4 kJ/mol)

| isomer | ΔH relative to the lowest isomer listed (kJ/mol) |
| --- | --- |
| C=C(c1nncnc1C(=O)N[C@H]1CS[C@H]2OCC[C@@H]2C1)S(N)(=O)=O | 0 |
| CC(=O)N[C@H](C)O[C@@]1(C#Cc2nccnn2)CSC[C@@H]1S(N)(=O)=O | 83 |

C9H7ClOS (±2 kJ/mol)

| isomer | ΔH relative to the lowest isomer listed (kJ/mol) |
| --- | --- |
| CSc1cc2ccc(Cl)cc2o1 | 0 |
| CSc1ccc2cc(Cl)oc2c1 | 12 |
| ClCc1ccc(-c2ccco2)s1 | 40 |
| C=C/C=C(/C(=O)Cl)c1cccs1 | 67 |

C7H14N2 (±0.8 kJ/mol)

| isomer | ΔH relative to the lowest isomer listed (kJ/mol) |
| --- | --- |
| NCC/N=C/CC1CC1 | 0 |
| NCC/N=C\CC1CC1 | 17 |

C9H11N4OP (±3 kJ/mol)

| isomer | ΔH relative to the lowest isomer listed (kJ/mol) |
| --- | --- |
| CP(C)c1cnnc2cnc(CO)nc12 | 0 |
| CP(C)c1cc(NO)c2nnccc2n1 | 121 |

C7H13NOS (±1.9 kJ/mol)

| isomer | ΔH relative to the lowest isomer listed (kJ/mol) |
| --- | --- |
| CS[C@H]1C(=O)N[C@@H]1C(C)C | 0 |
| C1CC[C@H]2NCS[C@H]2OC1 | 35 |
| C[C@H]1CCC[C@@H](C=O)SN1 | 47 |
| CS/C=C\C(=O)CN(C)C | 98 |
| CN(C)CC(=O)/C=C/CS | 103 |
| ON[C@]12CCC[C@H]1SCC2 | 112 |
| ON[C@]12CCSC[C@H]1CC2 | 189 |
| C#CC[C@H](CN)C[S@@](C)=O | 223 |

C7ClF3N8O5 (±1.4 kJ/mol)

| isomer | ΔH relative to the lowest isomer listed (kJ/mol) |
| --- | --- |
| N#CO/N=C(\Cl)n1nc(C(F)(F)F)c([N+](=O)[O-])c1Oc1nnon1 | 0 |
| N#CO/N=C(/Cl)n1nc(C(F)(F)F)c([N+](=O)[O-])c1Oc1nnon1 | 11 |